Bond strengths, computed (isolated molecules, 298.15 K, from a machine-learned potential, ±0.02 eV)

CC(=O)Oc1cncc(C(=O)O)c1:

bond	radicals formed	bond dissociation enthalpy (eV)
C-C	[CH3] (methyl radical) + O=[C]Oc1cncc(C(=O)O)c1	4.095
C-O	C[C]=O (acetyl radical) + [O]c1cncc(C(=O)O)c1	3.382
C-O	CC([O])=O + O=C(O)c1c[c]cnc1	4.314
C-C	CC(=O)Oc1c[c]cnc1 + O=[C]O	4.607
C-O	CC(=O)Oc1cncc([C]=O)c1 + [OH] (hydroxyl radical)	4.765
C-H	[CH2]C(=O)Oc1cncc(C(=O)O)c1 + [H] (hydrogen atom)	4.275
C-H	CC(=O)Oc1[c]ncc(C(=O)O)c1 + [H] (hydrogen atom)	4.686
C-H	CC(=O)Oc1cn[c]c(C(=O)O)c1 + [H] (hydrogen atom)	4.734
O-H	CC(=O)Oc1cncc(C([O])=O)c1 + [H] (hydrogen atom)	4.789
C-H	CC(=O)Oc1[c]c(C(=O)O)cnc1 + [H] (hydrogen atom)	5.020

CC(=O)Oc1cncc(C(C)(C)C)c1:

bond	radicals formed	bond dissociation enthalpy (eV)
C-C	[CH3] (methyl radical) + CC(C)(C)c1cncc(O[C]=O)c1	4.101
C-O	C[C]=O (acetyl radical) + CC(C)(C)c1cncc([O])c1	3.305
C-O	CC([O])=O + CC(C)(C)c1c[c]cnc1	4.321
C-C	CC(=O)Oc1c[c]cnc1 + C[C](C)C (tert-butyl radical)	4.324
C-C	C[C](C)c1cncc(OC(C)=O)c1 + [CH3] (methyl radical)	3.301
C-H	[CH2]C(=O)Oc1cncc(C(C)(C)C)c1 + [H] (hydrogen atom)	4.271
C-H	CC(=O)Oc1[c]ncc(C(C)(C)C)c1 + [H] (hydrogen atom)	4.702
C-H	CC(=O)Oc1cn[c]c(C(C)(C)C)c1 + [H] (hydrogen atom)	4.605
C-H	[CH2]C(C)(C)c1cncc(OC(C)=O)c1 + [H] (hydrogen atom)	4.439
C-H	CC(=O)Oc1[c]c(C(C)(C)C)cnc1 + [H] (hydrogen atom)	4.851